**Bond dissociation enthalpies, calculated (isolated molecules, 298.15 K, some bonds left out, machine-learned potential, ±0.6 kcal/mol)**

**COC(=O)c1ccc2cccc(C(C)=O)c2c1**

| bond | radicals formed | bond dissociation enthalpy (kcal/mol) |
| --- | --- | --- |
| C-H | COC(=O)c1[c]cc2cccc(C(C)=O)c2c1 + [H] | 114.5 |
| C-H | COC(=O)c1c[c]c2cccc(C(C)=O)c2c1 + [H] | 113.2 |
| C-H | COC(=O)c1ccc2[c]ccc(C(C)=O)c2c1 + [H] | 113.2 |
| C-H | COC(=O)c1ccc2c[c]cc(C(C)=O)c2c1 + [H] | 113.1 |
| C-H | COC(=O)c1[c]c2c(C(C)=O)cccc2cc1 + [H] | 112.5 |
| C-H | COC(=O)c1ccc2cc[c]c(C(C)=O)c2c1 + [H] | 111.0 |
| C-C | CO[C]=O + CC(=O)c1cccc2cc[c]cc12 | 107.6 |
| C-O | C[O] + CC(=O)c1cccc2ccc([C]=O)cc12 | 100.4 |
| C-H | [CH2]OC(=O)c1ccc2cccc(C(C)=O)c2c1 + [H] | 99.1 |
| C-H | [CH2]C(=O)c1cccc2ccc(C(=O)OC)cc12 + [H] | 95.7 |
| C-C | COC(=O)c1ccc2ccc[c]c2c1 + C[C]=O | 95.0 |
| C-O | [CH3] + CC(=O)c1cccc2ccc(C([O])=O)cc12 | 87.7 |
| C-C | COC(=O)c1ccc2cccc([C]=O)c2c1 + [CH3] | 82.5 |

**CCOC(=O)C(O)C(C)(C)C**

| bond | radicals formed | bond dissociation enthalpy (kcal/mol) |
| --- | --- | --- |
| O-H | CCOC(=O)C([O])C(C)(C)C + [H] | 109.2 |
| C-H | [CH2]COC(=O)C(O)C(C)(C)C + [H] | 103.0 |
| C-H | [CH2]C(C)(C)C(O)C(=O)OCC + [H] | 101.9 |
| C-O | CC[O] + CC(C)(C)C(O)[C]=O | 100.5 |
| C-H | C[CH]OC(=O)C(O)C(C)(C)C + [H] | 98.1 |
| C-C | [CH3] + [CH2]OC(=O)C(O)C(C)(C)C | 90.9 |
| C-O | CCOC(=O)[CH]C(C)(C)C + [OH] | 90.6 |
| C-C | CCO[C]=O + CC(C)(C)[CH]O | 90.0 |
| C-C | CCOC(=O)C(O)[C](C)C + [CH3] | 86.6 |
| C-H | CCOC(=O)[C](O)C(C)(C)C + [H] | 85.6 |
| C-C | CCOC(=O)[CH]O + C[C](C)C | 72.5 |